## Computed conformers (gas phase, atoms numbered as in the SMILES, hydrogens last, machine-learned potential, ±0.4 kJ/mol)

### CO[C@](O)(CCN)[S@@](C)=O

conformer: shape | relative energy (kJ/mol)
- 1: C1-O2-C3-O4 -34°; O2-C3-O4-H14 -155°; O2-C3-C5-C6 -172°; C3-C5-C6-N7 -42°; C5-C6-N7-H19 99°; hydrogen bond O4-H···N7 1.81 Å; hydrogen bond N7-H···O10 2.11 Å | 0.0
- 2: C1-O2-C3-O4 -38°; O2-C3-O4-H14 -112°; O2-C3-C5-C6 79°; C3-C5-C6-N7 69°; C5-C6-N7-H19 69°; hydrogen bond O4-H···N7 1.79 Å | 4.0
- 3: C1-O2-C3-O4 -48°; O2-C3-O4-H14 91°; O2-C3-C5-C6 -50°; C3-C5-C6-N7 -67°; C5-C6-N7-H19 153°; hydrogen bond O4-H···O10 1.79 Å | 4.5
- 4: C1-O2-C3-O4 -48°; O2-C3-O4-H14 91°; O2-C3-C5-C6 -56°; C3-C5-C6-N7 -179°; C5-C6-N7-H19 -176°; hydrogen bond O4-H···O10 1.83 Å | 10.7
- 5: C1-O2-C3-O4 -56°; O2-C3-O4-H14 -85°; O2-C3-C5-C6 62°; C3-C5-C6-N7 64°; C5-C6-N7-H19 -166°; hydrogen bond O4-H···N7 1.85 Å | 11.0

### CO[C@](O)(CCN)c1ccc(C#N)cc1

- 1: C1-O2-C3-O4 -54°; O2-C3-O4-H19 -128°; O2-C3-C5-C6 171°; C3-C5-C6-N7 -70°; C5-C6-N7-H24 -74°; hydrogen bond O4-H···N7 1.85 Å | 0.0
- 2: C1-O2-C3-O4 56°; O2-C3-O4-H19 -147°; O2-C3-C5-C6 -180°; C3-C5-C6-N7 -67°; C5-C6-N7-H24 -76°; hydrogen bond O4-H···N7 1.86 Å | 8.8
- 3: C1-O2-C3-O4 -57°; O2-C3-O4-H19 -69°; O2-C3-C5-C6 56°; C3-C5-C6-N7 -82°; C5-C6-N7-H24 -180°; hydrogen bond N7-H···O2 2.21 Å | 15.5
- 4: C1-O2-C3-O4 -52°; O2-C3-O4-H19 -70°; O2-C3-C5-C6 -58°; C3-C5-C6-N7 77°; C5-C6-N7-H24 -59°; hydrogen bond N7-H···O2 2.19 Å | 16.4
- 5: C1-O2-C3-O4 -54°; O2-C3-O4-H19 -69°; O2-C3-C5-C6 -60°; C3-C5-C6-N7 71°; C5-C6-N7-H24 73°; hydrogen bond N7-H···O2 2.19 Å | 17.8

### CO[C@](O)(CCN)c1ccco1

- 1: C1-O2-C3-O4 -60°; O2-C3-O4-H16 -81°; O2-C3-C5-C6 59°; C3-C5-C6-N7 65°; C5-C6-N7-H21 74°; hydrogen bond O4-H···N7 1.88 Å | 0.0
- 2: C1-O2-C3-O4 -63°; O2-C3-O4-H16 -78°; O2-C3-C5-C6 47°; C3-C5-C6-N7 46°; C5-C6-N7-H21 145°; hydrogen bond O4-H···N7 1.94 Å | 6.2
- 3: C1-O2-C3-O4 -49°; O2-C3-O4-H16 -150°; O2-C3-C5-C6 -179°; C3-C5-C6-N7 -64°; C5-C6-N7-H21 165°; hydrogen bond O4-H···N7 1.87 Å | 14.4
- 4: C1-O2-C3-O4 -65°; O2-C3-O4-H16 -59°; O2-C3-C5-C6 -176°; C3-C5-C6-N7 -70°; C5-C6-N7-H21 -63° | 22.5
- 5: C1-O2-C3-O4 -62°; O2-C3-O4-H16 -68°; O2-C3-C5-C6 -60°; C3-C5-C6-N7 176°; C5-C6-N7-H21 -59° | 26.1

### CO[C@](O)(CCO)C(F)F

- 1: C1-O2-C3-O4 -55°; O2-C3-O4-H14 -83°; O2-C3-C5-C6 61°; C3-C5-C6-O7 63°; C5-C6-O7-H19 73°; hydrogen bond O4-H···O7 1.90 Å | 0.0
- 2: C1-O2-C3-O4 -53°; O2-C3-O4-H14 -82°; O2-C3-C5-C6 57°; C3-C5-C6-O7 64°; C5-C6-O7-H19 -170°; hydrogen bond O4-H···O7 1.89 Å | 3.0
- 3: C1-O2-C3-O4 61°; O2-C3-O4-H14 -157°; O2-C3-C5-C6 -175°; C3-C5-C6-O7 -60°; C5-C6-O7-H19 162°; hydrogen bond O4-H···O7 1.88 Å | 5.6
- 4: C1-O2-C3-O4 -47°; O2-C3-O4-H14 -83°; O2-C3-C5-C6 62°; C3-C5-C6-O7 63°; C5-C6-O7-H19 73°; hydrogen bond O4-H···O7 1.90 Å | 7.2
- 5: C1-O2-C3-O4 59°; O2-C3-O4-H14 64°; O2-C3-C5-C6 159°; C3-C5-C6-O7 -76°; C5-C6-O7-H19 63°; hydrogen bond O7-H···O4 2.07 Å | 8.4

### CO[C@](O)(CCO)[C@H]1CO1

- 1: C1-O2-C3-O4 -58°; O2-C3-O4-H14 90°; O2-C3-C5-C6 66°; C3-C5-C6-O7 75°; C5-C6-O7-H19 -54°; hydrogen bond O4-H···O10 2.06 Å; hydrogen bond O7-H···O4 2.04 Å | 0.0
- 2: C1-O2-C3-O4 61°; O2-C3-O4-H14 72°; O2-C3-C5-C6 -177°; C3-C5-C6-O7 -67°; C5-C6-O7-H19 37°; hydrogen bond O4-H···O10 2.11 Å; hydrogen bond O7-H···O4 1.95 Å | 1.0
- 3: C1-O2-C3-O4 -59°; O2-C3-O4-H14 -79°; O2-C3-C5-C6 54°; C3-C5-C6-O7 63°; C5-C6-O7-H19 -168°; hydrogen bond O4-H···O7 1.90 Å | 4.2
- 4: C1-O2-C3-O4 -59°; O2-C3-O4-H14 91°; O2-C3-C5-C6 180°; C3-C5-C6-O7 76°; C5-C6-O7-H19 71°; hydrogen bond O4-H···O10 2.06 Å | 8.0
- 5: C1-O2-C3-O4 -58°; O2-C3-O4-H14 91°; O2-C3-C5-C6 57°; C3-C5-C6-O7 176°; C5-C6-O7-H19 -70°; hydrogen bond O4-H···O10 2.06 Å | 9.9